# Calculated conformers (isolated molecules, atoms numbered as in the SMILES, hydrogens last, machine-learned potential, ±0.4 kJ/mol)

## CC(C)c1nsc(OCCC(F)(F)F)c1O[C@H](CBr)NN

conformer	shape	ΔE (kJ/mol)
1	C1-C2-C4-N5 -103°; S6-C7-O8-C9 3°; C7-O8-C9-C10 -180°; O8-C9-C10-C11 -178°; C9-C10-C11-F12 61°	0.0
2	C1-C2-C4-N5 -69°; S6-C7-O8-C9 -13°; C7-O8-C9-C10 -77°; O8-C9-C10-C11 -70°; C9-C10-C11-F12 -55°	1.1
3	C1-C2-C4-N5 -75°; S6-C7-O8-C9 32°; C7-O8-C9-C10 -89°; O8-C9-C10-C11 -178°; C9-C10-C11-F12 -61°	7.0
4	C1-C2-C4-N5 -76°; S6-C7-O8-C9 -15°; C7-O8-C9-C10 -78°; O8-C9-C10-C11 180°; C9-C10-C11-F12 59°	9.5
5	C1-C2-C4-N5 -116°; S6-C7-O8-C9 -22°; C7-O8-C9-C10 173°; O8-C9-C10-C11 72°; C9-C10-C11-F12 174°	9.6

## CC(C)c1nscc1C[C@H]1CCCCC[C@H](C(C)(C)C)C1

conformer	shape	ΔE (kJ/mol)
1	C1-C2-C4-N5 32°; C7-C8-C9-C10 -75°; C8-C9-C10-C11 175°; C15-C16-C17-C18 178°	0.0
2	C1-C2-C4-N5 31°; C7-C8-C9-C10 -24°; C8-C9-C10-C11 168°; C15-C16-C17-C18 169°	2.3
3	C1-C2-C4-N5 -60°; C7-C8-C9-C10 16°; C8-C9-C10-C11 67°; C15-C16-C17-C18 57°	5.8
4	C1-C2-C4-N5 73°; C7-C8-C9-C10 79°; C8-C9-C10-C11 61°; C15-C16-C17-C18 170°	6.1
5	C1-C2-C4-N5 57°; C7-C8-C9-C10 -83°; C8-C9-C10-C11 -58°; C15-C16-C17-C18 -63°	6.7

## CC(C)c1nscc1C[C@H]1CCCCC[C@@H](C(C)(C)C)C1

conformer	shape	ΔE (kJ/mol)
1	C1-C2-C4-N5 69°; C7-C8-C9-C10 -106°; C8-C9-C10-C11 60°; C15-C16-C17-C18 64°	0.0
2	C1-C2-C4-N5 71°; C7-C8-C9-C10 -108°; C8-C9-C10-C11 59°; C15-C16-C17-C18 59°	3.2
3	C1-C2-C4-N5 -30°; C7-C8-C9-C10 -30°; C8-C9-C10-C11 171°; C15-C16-C17-C18 -60°	6.3
4	C1-C2-C4-N5 -29°; C7-C8-C9-C10 14°; C8-C9-C10-C11 66°; C15-C16-C17-C18 -61°	6.5
5	C1-C2-C4-N5 -94°; C7-C8-C9-C10 -15°; C8-C9-C10-C11 169°; C15-C16-C17-C18 -171°	6.7

## CC(C)c1nsnc1NN

conformer	shape	ΔE (kJ/mol)
1	C1-C2-C4-N5 20°; N7-C8-N9-N10 -16°; C8-N9-N10-H19 87°	0.0
2	C1-C2-C4-N5 -113°; N7-C8-N9-N10 14°; C8-N9-N10-H19 28°	5.6
3	C1-C2-C4-N5 9°; N7-C8-N9-N10 -131°; C8-N9-N10-H19 -89°	14.1

## CC(C)c1nsnc1S(N)(=O)=O

conformer	shape	ΔE (kJ/mol)
1	C1-C2-C4-N5 84°; N7-C8-S9-N10 -1°; C8-S9-N10-H20 -65°	0.0
2	C1-C2-C4-N5 -100°; N7-C8-S9-N10 17°; C8-S9-N10-H20 67°	8.1
3	C1-C2-C4-N5 -48°; N7-C8-S9-N10 -118°; C8-S9-N10-H20 106°	12.5
4	C1-C2-C4-N5 -132°; N7-C8-S9-N10 -23°; C8-S9-N10-H20 -116°	17.1

## CC(C)c1occ(C(C)(C)C)c1[Si](C)(C)CC(F)(F)F

conformer	shape	ΔE (kJ/mol)
1	C1-C2-C4-O5 71°; C6-C7-C8-C9 130°; C7-C12-Si13-C14 -40°; C12-Si13-C16-C17 43°; Si13-C16-C17-F18 50°	0.0
2	C1-C2-C4-O5 70°; C6-C7-C8-C9 -112°; C7-C12-Si13-C14 -33°; C12-Si13-C16-C17 -174°; Si13-C16-C17-F18 68°	1.2
3	C1-C2-C4-O5 40°; C6-C7-C8-C9 -104°; C7-C12-Si13-C14 -174°; C12-Si13-C16-C17 -167°; Si13-C16-C17-F18 -50°	7.8
4	C1-C2-C4-O5 -75°; C6-C7-C8-C9 134°; C7-C12-Si13-C14 -173°; C12-Si13-C16-C17 -74°; Si13-C16-C17-F18 52°	8.2